Electron affinities of radicals (computed, isolated molecules, 298.15 K, ±3 kJ/mol):

{"radical": "[CH2]S(=O)(=O)CNC(=O)c1cccc(C(F)(F)F)c1", "anion": "[CH2-]S(=O)(=O)CNC(=O)c1cccc(C(F)(F)F)c1", "electron_affinity_kj_per_mol": 265}
{"radical": "CS(=O)(=O)[CH]NC(=O)c1cccc(C(F)(F)F)c1", "anion": "CS(=O)(=O)[CH-]NC(=O)c1cccc(C(F)(F)F)c1", "electron_affinity_kj_per_mol": 221}
{"radical": "CS(=O)(=O)C[N]C(=O)c1cccc(C(F)(F)F)c1", "anion": "CS(=O)(=O)C[N-]C(=O)c1cccc(C(F)(F)F)c1", "electron_affinity_kj_per_mol": 387}
{"radical": "C=CCC(Cl)=N[O]", "anion": "C=CCC(Cl)=N[O-]", "electron_affinity_kj_per_mol": 203}
{"radical": "COc1cccc2c1[N]C(C)=C2", "anion": "COc1cccc2cc(C)[n-]c12", "electron_affinity_kj_per_mol": 225}